## Conformers of COCNC(=O)CC(=O)OC (calculated, gas phase, atoms numbered as in the SMILES, hydrogens last, from a machine-learned potential, ±0.004 eV)

conformer  shape                                                                                                                   ΔE (eV)
1          C1-O2-C3-N4 70°; O2-C3-N4-C5 -101°; C3-N4-C5-O6 -1°; N4-C5-C7-C8 27°; C5-C7-C8-O9 -37°; hydrogen bond N4-H···O9 1.98 Å  0.000
2          C1-O2-C3-N4 -70°; O2-C3-N4-C5 102°; C3-N4-C5-O6 2°; N4-C5-C7-C8 -21°; C5-C7-C8-O9 29°; hydrogen bond N4-H···O9 1.96 Å   0.002
3          C1-O2-C3-N4 70°; O2-C3-N4-C5 -101°; C3-N4-C5-O6 -1°; N4-C5-C7-C8 -10°; C5-C7-C8-O9 10°; hydrogen bond N4-H···O9 1.94 Å  0.007
4          C1-O2-C3-N4 -175°; O2-C3-N4-C5 91°; C3-N4-C5-O6 8°; N4-C5-C7-C8 -19°; C5-C7-C8-O9 30°; hydrogen bond N4-H···O9 1.96 Å   0.079